# Bond dissociation enthalpy by substituent, computed (isolated molecules, 298.15 K, machine-learned potential, ±0.02 eV)

substituent	molecule	product	bond dissociation enthalpy (eV)
isopropyl	CC(C)CC(=O)N(C)CN	CC(C)CC(=O)[N]CN + [CH3]	3.842
H	CC(=O)N(C)CN	CC(=O)[N]CN + [CH3]	3.854
bromo	CN(CN)C(=O)CBr	[CH3] + NC[N]C(=O)CBr	3.872
trifluoromethyl	CN(CN)C(=O)CC(F)(F)F	[CH3] + NC[N]C(=O)CC(F)(F)F	3.876
hydroxymethyl	CN(CN)C(=O)CCO	[CH3] + NC[N]C(=O)CCO	3.879
dimethylamino	CN(C)CC(=O)N(C)CN	CN(C)CC(=O)[N]CN + [CH3]	3.894
acetyl	CC(=O)CC(=O)N(C)CN	CC(=O)CC(=O)[N]CN + [CH3]	3.896
nitro	CN(CN)C(=O)C[N+](=O)[O-]	[CH3] + NC[N]C(=O)C[N+](=O)[O-]	3.904
phenyl	CN(CN)C(=O)Cc1ccccc1	[CH3] + NC[N]C(=O)Cc1ccccc1	3.912
acetamido	CC(=O)NCC(=O)N(C)CN	CC(=O)NCC(=O)[N]CN + [CH3]	3.923
methoxy	COCC(=O)N(C)CN	COCC(=O)[N]CN + [CH3]	3.928
carboxy	CN(CN)C(=O)CC(=O)O	[CH3] + NC[N]C(=O)CC(=O)O	3.962

substituent	molecule	product	bond dissociation enthalpy (eV)
H	CC(=O)Nc1cccc(C)c1	CC(=O)Nc1[c]c(C)ccc1 + [H]	4.898
acetoxy	CC(=O)OCC(=O)Nc1cccc(C)c1	CC(=O)OCC(=O)Nc1[c]c(C)ccc1 + [H]	4.904
methoxycarbonyl	COC(=O)CC(=O)Nc1cccc(C)c1	COC(=O)CC(=O)Nc1[c]c(C)ccc1 + [H]	4.908
dimethylamino	Cc1cccc(NC(=O)CN(C)C)c1	Cc1[c]c(NC(=O)CN(C)C)ccc1 + [H]	4.910
aminomethyl	Cc1cccc(NC(=O)CCN)c1	Cc1[c]c(NC(=O)CCN)ccc1 + [H]	4.910
acetamido	CC(=O)NCC(=O)Nc1cccc(C)c1	CC(=O)NCC(=O)Nc1[c]c(C)ccc1 + [H]	4.910
ethynyl	C#CCC(=O)Nc1cccc(C)c1	C#CCC(=O)Nc1[c]c(C)ccc1 + [H]	4.912
chloro	Cc1cccc(NC(=O)CCl)c1	Cc1[c]c(NC(=O)CCl)ccc1 + [H]	4.914
phenyl	Cc1cccc(NC(=O)Cc2ccccc2)c1	Cc1[c]c(NC(=O)Cc2ccccc2)ccc1 + [H]	4.914
nitro	Cc1cccc(NC(=O)C[N+](=O)[O-])c1	Cc1[c]c(NC(=O)C[N+](=O)[O-])ccc1 + [H]	4.915
cyano	Cc1cccc(NC(=O)CC#N)c1	Cc1[c]c(NC(=O)CC#N)ccc1 + [H]	4.919
acetyl	CC(=O)CC(=O)Nc1cccc(C)c1	CC(=O)CC(=O)Nc1[c]c(C)ccc1 + [H]	4.921

substituent	molecule	product	bond dissociation enthalpy (eV)
tert-butyl	CC(C)(C)c1ccc(CO)nn1	CC(C)(C)c1[c]cc(CO)nn1 + [H]	4.794
isopropyl	CC(C)c1ccc(CO)nn1	CC(C)c1[c]cc(CO)nn1 + [H]	4.813
ethyl	CCc1ccc(CO)nn1	CCc1[c]cc(CO)nn1 + [H]	4.828
benzyl	OCc1ccc(Cc2ccccc2)nn1	OCc1c[c]c(Cc2ccccc2)nn1 + [H]	4.852
H	OCc1cccnn1	OCc1c[c]cnn1 + [H]	4.856
hydroxymethyl	OCc1ccc(CO)nn1	OCc1[c]cc(CO)nn1 + [H]	4.859
mercapto	OCc1ccc(S)nn1	OCc1c[c]c(S)nn1 + [H]	4.862
methylthio	CSc1ccc(CO)nn1	CSc1[c]cc(CO)nn1 + [H]	4.863
ethynyl	C#Cc1ccc(CO)nn1	C#Cc1[c]cc(CO)nn1 + [H]	4.889
trifluoromethyl	OCc1ccc(C(F)(F)F)nn1	OCc1c[c]c(C(F)(F)F)nn1 + [H]	4.907
bromo	OCc1ccc(Br)nn1	OCc1c[c]c(Br)nn1 + [H]	4.907
methoxycarbonyl	COC(=O)c1ccc(CO)nn1	COC(=O)c1[c]cc(CO)nn1 + [H]	4.948